Bond dissociation enthalpies, computed (gas phase, 298.15 K, ±3 kJ/mol)

**O=C(NCC1CC1)c1cccc([N+](=O)[O-])c1**

bond: radicals formed, bond dissociation enthalpy (kJ/mol)
C-H: O=C(NCC1CC1)c1cc[c]c([N+](=O)[O-])c1 + [H], 484
C-H: O=C(NCC1CC1)c1c[c]cc([N+](=O)[O-])c1 + [H], 475
C-H: O=C(NCC1CC1)c1[c]c([N+](=O)[O-])ccc1 + [H], 474
C-H: O=C(NCC1CC1)c1[c]ccc([N+](=O)[O-])c1 + [H], 470
C-H: O=C(NCC1[CH]C1)c1cccc([N+](=O)[O-])c1 + [H], 455
C-H: O=C(NC[C]1CC1)c1cccc([N+](=O)[O-])c1 + [H], 447
N-H: O=C([N]CC1CC1)c1cccc([N+](=O)[O-])c1 + [H], 446
C-C: O=[C]NCC1CC1 + O=[N+]([O-])c1c[c]ccc1, 425
C-N: O=[C]c1cccc([N+](=O)[O-])c1 + [NH]CC1CC1, 410
C-N: [NH]C(=O)c1cccc([N+](=O)[O-])c1 + [CH2]C1CC1, 390
C-C: [CH2]NC(=O)c1cccc([N+](=O)[O-])c1 + [CH]1CC1, 387
C-H: O=C(N[CH]C1CC1)c1cccc([N+](=O)[O-])c1 + [H], 385
C-N: O=C(NCC1CC1)c1c[c]ccc1 + O=[N+][O-], 308

**NC(=O)c1cccc(NC(=O)CC(=O)O)c1**

C-N: NC(=O)c1c[c]ccc1 + [NH]C(=O)CC(=O)O, 477
C-H: NC(=O)c1cc[c]c(NC(=O)CC(=O)O)c1 + [H], 476
C-H: NC(=O)c1c[c]cc(NC(=O)CC(=O)O)c1 + [H], 473
O-H: NC(=O)c1cccc(NC(=O)CC([O])=O)c1 + [H], 470
C-H: NC(=O)c1[c]ccc(NC(=O)CC(=O)O)c1 + [H], 469
N-H: [NH]C(=O)c1cccc(NC(=O)CC(=O)O)c1 + [H], 465
C-O: NC(=O)c1cccc(NC(=O)C[C]=O)c1 + [OH], 463
C-H: NC(=O)c1[c]c(NC(=O)CC(=O)O)ccc1 + [H], 461
C-C: N[C]=O + O=C(O)CC(=O)Nc1c[c]ccc1, 424
C-N: [NH2] + O=[C]c1cccc(NC(=O)CC(=O)O)c1, 413
N-H: NC(=O)c1cccc([N]C(=O)CC(=O)O)c1 + [H], 413
C-H: NC(=O)c1cccc(NC(=O)[CH]C(=O)O)c1 + [H], 386
C-C: [CH2]C(=O)Nc1cccc(C(N)=O)c1 + O=[C]O, 374
C-N: [NH]c1cccc(C(N)=O)c1 + O=[C]CC(=O)O, 369
C-C: NC(=O)c1cccc(N[C]=O)c1 + [CH2]C(=O)O, 354

**CC(C)(CCl)C1CC(C#N)C(Br)S1**

C-C: CC(C)(CCl)C1C[CH]C(Br)S1 + [C]#N, 478
C-H: [CH2]C(C)(CCl)C1CC(C#N)C(Br)S1 + [H], 427
C-H: CC(C)(CCl)C1[CH]C(C#N)C(Br)S1 + [H], 419
C-H: CC(C)([CH]Cl)C1CC(C#N)C(Br)S1 + [H], 409
C-H: CC(C)(CCl)C1CC(C#N)[C](Br)S1 + [H], 390
C-H: CC(C)(CCl)[C]1CC(C#N)C(Br)S1 + [H], 384
C-H: CC(C)(CCl)C1C[C](C#N)C(Br)S1 + [H], 377
C-C: [CH3] + C[C](CCl)C1CC(C#N)C(Br)S1, 362
C-Cl: [CH2]C(C)(C)C1CC(C#N)C(Br)S1 + [Cl], 356
C-C: C[C](C)C1CC(C#N)C(Br)S1 + [CH2]Cl, 353
C-C: C[C](C)CCl + N#CC1C[CH]SC1Br, 326
C-Br: CC(C)(CCl)C1CC(C#N)[CH]S1 + [Br], 259